Enthalpies of homolysis (calculated, gas phase, 298.15 K, ±2 kJ/mol)

**O=C(NCBr)OCBr**

bond  radicals formed                         enthalpy of homolysis (kJ/mol)
C-Br  [CH2]NC(=O)OCBr + bromine atom ([Br])   271.6
C-Br  [CH2]OC(=O)NCBr + bromine atom ([Br])   286.2
C-O   [O]C(=O)NCBr + [CH2]Br                  370.4
C-H   O=C(N[CH]Br)OCBr + hydrogen atom ([H])  405.2
C-N   [NH]C(=O)OCBr + [CH2]Br                 408.6
C-O   O=[C]NCBr + [O]CBr                      408.9
C-H   O=C(NCBr)O[CH]Br + hydrogen atom ([H])  418.0
C-N   O=[C]OCBr + [NH]CBr                     431.5
N-H   O=C([N]CBr)OCBr + hydrogen atom ([H])   462.7

**O=C(NCBr)OCC1CC1**

bond  radicals formed                            enthalpy of homolysis (kJ/mol)
C-Br  [CH2]NC(=O)OCC1CC1 + bromine atom ([Br])   269.8
C-O   [O]C(=O)NCBr + [CH2]C1CC1                  369.6
C-H   O=C(N[CH]Br)OCC1CC1 + hydrogen atom ([H])  400.4
C-N   [NH]C(=O)OCC1CC1 + [CH2]Br                 401.5
C-H   O=C(NCBr)O[CH]C1CC1 + hydrogen atom ([H])  405.0
C-C   [CH2]OC(=O)NCBr + [CH]1CC1                 412.9
C-O   O=[C]NCBr + [O]CC1CC1                      420.8
C-N   O=[C]OCC1CC1 + [NH]CBr                     422.3
C-H   O=C(NCBr)OC[C]1CC1 + hydrogen atom ([H])   448.5
C-H   O=C(NCBr)OCC1[CH]C1 + hydrogen atom ([H])  456.5
N-H   O=C([N]CBr)OCC1CC1 + hydrogen atom ([H])   458.5

**O=C(NCBr)OCCO**

bond  radicals formed                             enthalpy of homolysis (kJ/mol)
C-Br  [CH2]NC(=O)OCCO + bromine atom ([Br])       271.9
C-C   [CH2]OC(=O)NCBr + [CH2]O                    368.2
C-H   O=C(NCBr)OC[CH]O + hydrogen atom ([H])      381.8
C-O   [O]C(=O)NCBr + [CH2]CO                      387.3
C-O   [CH2]COC(=O)NCBr + hydroxyl radical ([OH])  401.3
C-H   O=C(N[CH]Br)OCCO + hydrogen atom ([H])      405.0
C-N   [NH]C(=O)OCCO + [CH2]Br                     406.7
C-H   O=C(NCBr)O[CH]CO + hydrogen atom ([H])      418.9
C-O   O=[C]NCBr + [O]CCO                          424.9
C-N   O=[C]OCCO + [NH]CBr                         428.7
O-H   [O]CCOC(=O)NCBr + hydrogen atom ([H])       453.2
N-H   O=C([N]CBr)OCCO + hydrogen atom ([H])       461.1